# Bond lengths and angles (calculated, gas phase, atoms numbered as in the SMILES, hydrogens last)

## CCC(=O)C[C@H](O)C(F)F

bond: length (Å)
- C1-C2: 1.517
- C2-C3: 1.507
- C3=O4: 1.216
- C3-C5: 1.511
- C5-C6: 1.518
- C6-O7: 1.408
- C6-C8: 1.512
- C8-F9: 1.361
- C8-F10: 1.355
- C1-H11: 1.088
- C1-H12: 1.087
- C1-H13: 1.088
- C2-H14: 1.093
- C2-H15: 1.094
- C5-H16: 1.092
- C5-H17: 1.092
- C6-H18: 1.095
- O7-H19: 0.963
- C8-H20: 1.088

angle: value (degrees)
- C1-C2-C3: 113.5
- C2-C3-O4: 121.9
- C2-C3-C5: 116.6
- O4-C3-C5: 121.5
- C3-C5-C6: 112.0
- C5-C6-O7: 112.4
- C5-C6-C8: 111.6
- O7-C6-C8: 106.0
- C6-C8-F9: 109.2
- C6-C8-F10: 111.0
- F9-C8-F10: 107.0

## C=C/C=C(/CO)C(=O)NC(C)=O

bond: length (Å)
- C1=C2: 1.340
- C2-C3: 1.452
- C3=C4: 1.348
- C4-C5: 1.505
- C5-O6: 1.429
- C4-C7: 1.499
- C7=O8: 1.215
- C7-N9: 1.382
- N9-C10: 1.401
- C10-C11: 1.498
- C10=O12: 1.210
- C1-H13: 1.079
- C1-H14: 1.082
- C2-H15: 1.079
- C3-H16: 1.087
- C5-H17: 1.089
- C5-H18: 1.091
- O6-H19: 0.960
- N9-H20: 1.014
- C11-H21: 1.085
- C11-H22: 1.087
- C11-H23: 1.087

angle: value (degrees)
- C1-C2-C3: 120.9
- C2-C3-C4: 128.4
- C3-C4-C5: 119.4
- C3-C4-C7: 122.0
- C5-C4-C7: 118.6
- C4-C5-O6: 112.8
- C4-C7-O8: 123.1
- C4-C7-N9: 113.3
- O8-C7-N9: 123.6
- C7-N9-C10: 129.1
- N9-C10-C11: 118.8
- N9-C10-O12: 117.9
- C11-C10-O12: 123.3

## C=C/C=C(\CO)C(=O)NC(C)=O

bond: length (Å)
- C1=C2: 1.339
- C2-C3: 1.452
- C3=C4: 1.347
- C4-C5: 1.508
- C5-O6: 1.413
- C4-C7: 1.490
- C7=O8: 1.219
- C7-N9: 1.379
- N9-C10: 1.402
- C10-C11: 1.497
- C10=O12: 1.210
- C1-H13: 1.079
- C1-H14: 1.082
- C2-H15: 1.081
- C3-H16: 1.085
- C5-H17: 1.094
- C5-H18: 1.086
- O6-H19: 0.962
- N9-H20: 1.007
- C11-H21: 1.087
- C11-H22: 1.087
- C11-H23: 1.084

angle: value (degrees)
- C1-C2-C3: 121.9
- C2-C3-C4: 126.5
- C3-C4-C5: 124.9
- C3-C4-C7: 121.5
- C5-C4-C7: 113.3
- C4-C5-O6: 112.6
- C4-C7-O8: 120.5
- C4-C7-N9: 116.2
- O8-C7-N9: 123.2
- C7-N9-C10: 129.7
- N9-C10-C11: 118.7
- N9-C10-O12: 117.6
- C11-C10-O12: 123.7

## C=CC[C@H](C)CO

bond: length (Å)
- C1=C2: 1.334
- C2-C3: 1.497
- C3-C4: 1.534
- C4-C5: 1.524
- C4-C6: 1.525
- C6-O7: 1.416
- C1-H8: 1.083
- C1-H9: 1.081
- C2-H10: 1.085
- C3-H11: 1.094
- C3-H12: 1.094
- C4-H13: 1.094
- C5-H14: 1.089
- C5-H15: 1.089
- C5-H16: 1.092
- C6-H17: 1.098
- C6-H18: 1.089
- O7-H19: 0.960

angle: value (degrees)
- C1-C2-C3: 124.7
- C2-C3-C4: 114.6
- C3-C4-C5: 109.9
- C3-C4-C6: 112.3
- C5-C4-C6: 109.4
- C4-C6-O7: 114.3

## COC(=O)C(=N)CC(N)=O

bond: length (Å)
- C1-O2: 1.435
- O2-C3: 1.336
- C3=O4: 1.203
- C3-C5: 1.518
- C5=N6: 1.272
- C5-C7: 1.500
- C7-C8: 1.523
- C8-N9: 1.350
- C8=O10: 1.217
- C1-H11: 1.086
- C1-H12: 1.083
- C1-H13: 1.086
- N6-H14: 1.018
- C7-H15: 1.093
- C7-H16: 1.089
- N9-H17: 1.009
- N9-H18: 1.004

angle: value (degrees)
- C1-O2-C3: 114.4
- O2-C3-O4: 124.5
- O2-C3-C5: 112.0
- O4-C3-C5: 123.5
- C3-C5-N6: 121.8
- C3-C5-C7: 113.5
- N6-C5-C7: 124.7
- C5-C7-C8: 121.3
- C7-C8-N9: 117.8
- C7-C8-O10: 118.6
- N9-C8-O10: 123.5

## CN(C=O)C[Si](C)(C)C

bond: length (Å)
- C1-N2: 1.443
- N2-C3: 1.350
- C3=O4: 1.218
- N2-C5: 1.459
- C5-Si6: 1.894
- Si6-C7: 1.871
- Si6-C8: 1.861
- Si6-C9: 1.867
- C1-H10: 1.092
- C1-H11: 1.090
- C1-H12: 1.088
- C3-H13: 1.100
- C5-H14: 1.093
- C5-H15: 1.092
- C7-H16: 1.092
- C7-H17: 1.091
- C7-H18: 1.091
- C8-H19: 1.091
- C8-H20: 1.091
- C8-H21: 1.089
- C9-H22: 1.091
- C9-H23: 1.091
- C9-H24: 1.091

angle: value (degrees)
- C1-N2-C3: 121.7
- C1-N2-C5: 118.9
- C3-N2-C5: 119.2
- N2-C3-O4: 124.8
- N2-C5-Si6: 114.3
- C5-Si6-C7: 110.1
- C5-Si6-C8: 109.3
- C5-Si6-C9: 107.0
- C7-Si6-C8: 109.6
- C7-Si6-C9: 109.6
- C8-Si6-C9: 111.2